## Geometry and vibrations, calculated (isolated molecules, Å, at the energy minimum)

### N#Cc1cccc(S(N)(=O)=O)c1, C7H6N2O2S

18
N#Cc1cccc(S(N)(=O)=O)c1
C 0.5142 -0.0673 -0.1288
C -0.6901 1.6753 -1.2553
N 2.0204 -0.2893 2.0696
H -0.7042 2.6297 -1.7601
H -0.6235 -1.7792 0.4980
C -1.8451 -0.2848 -0.4623
O 1.9315 -2.1429 0.4392
C -3.0619 -1.0302 -0.3101
C -0.6491 -0.8090 0.0241
C -1.8674 0.9578 -1.1012
S 2.0340 -0.7217 0.4888
C 0.5093 1.1661 -0.7689
H 2.7531 0.3687 2.2890
N -4.0467 -1.6258 -0.1837
H -2.8031 1.3448 -1.4766
H 1.4377 1.7035 -0.8936
H 2.0024 -1.0938 2.6784
O 3.0887 -0.0020 -0.1465

Frequencies (harmonic, cm-1): 21, 105, 112, 150, 184, 215, 283, 310, 375, 382, 437, 449, 474, 512, 548, 563, 615, 616, 696, 698, 817, 848, 910, 930, 955, 1010, 1015, 1087, 1110, 1122, 1188, 1192, 1234, 1302, 1339, 1421, 1452, 1512, 1590, 1622, 1646, 2284, 3202, 3214, 3216, 3222, 3544, 3662
Zero-point energy: 79.2 kcal/mol
Entropy at 298.15 K (vibrations below 60 cm^-1 counted as 60): 428.6 J/(mol K)
Rotational constants (GHz): 1.678, 0.532, 0.440

### N#Cc1cccc2ccncc12, C10H6N2

18
N#Cc1cccc2ccncc12
H 1.2127 0.1151 -2.4482
H 1.3743 -2.5567 1.5360
N 2.8018 -2.2551 -1.5948
C -0.6642 0.5375 0.3678
C 2.0091 -1.7733 -0.9014
C 0.8075 -1.6972 1.2094
C 0.4818 0.5447 -1.7724
C 0.2944 -0.0394 -0.4932
C -0.8738 -0.0210 1.6529
N -0.1820 1.5916 -2.2030
H -2.1154 2.1411 0.5117
H -1.6089 0.4282 2.3066
C -0.1524 -1.1127 2.0609
H -1.6276 3.0012 -1.7540
C 1.0282 -1.1731 -0.0443
C -1.3712 1.6636 -0.1105
C -1.1018 2.1402 -1.3654
H -0.3124 -1.5346 3.0421

Frequencies (harmonic, cm-1): 105, 130, 168, 201, 350, 366, 436, 444, 472, 506, 538, 586, 602, 663, 724, 765, 808, 816, 852, 881, 936, 955, 994, 1002, 1026, 1077, 1092, 1169, 1199, 1243, 1262, 1301, 1341, 1410, 1422, 1473, 1478, 1531, 1620, 1628, 1665, 2279, 3164, 3186, 3188, 3202, 3204, 3216
Zero-point energy: 83.9 kcal/mol
Entropy at 298.15 K (vibrations below 60 cm^-1 counted as 60): 382.9 J/(mol K)
Rotational constants (GHz): 1.487, 0.974, 0.589